**Reaction enthalpies from bond strengths, computed (gas phase, 298.15 K, bond dissociation enthalpies in kcal/mol, machine-learned potential, ±0.5 kcal/mol)**

Cc1cccc(NC(=O)Cc2ccccc2)c1 + OO → O + O=C(Cc1ccccc1)Nc1cccc(CO)c1; broken H-C in Cc1cccc(NC(=O)Cc2ccccc2)c1 89.8, O-O in OO 50.1; formed H-O in O 118.6, C-O in O=C(Cc1ccccc1)Nc1cccc(CO)c1 81.7; ΔH 139.9 - 200.3 = -60.4 kcal/mol

CC(=O)ON=CCC#N + O → N#CCO + C=NOC(C)=O; broken C-C in CC(=O)ON=CCC#N 87.5, O-H in O 118.6; formed C-O in N#CCO 83.3, C-H in C=NOC(C)=O 104.7; ΔH 206.1 - 188.0 = 18.1 kcal/mol

Cc1cccc(F)c1Cl + CCl → C + Cc1cc(Cl)cc(F)c1Cl; broken H-C in Cc1cccc(F)c1Cl 113.4, C-Cl in CCl 83.6; formed H-C in C 104.7, C-Cl in Cc1cc(Cl)cc(F)c1Cl 96.6; ΔH 197.0 - 201.3 = -4.3 kcal/mol